Acidities (calculated, gas phase, 298.15 K, machine-learned potential, ±2 kJ/mol)

CC(CN)C1CCC1:

ion formed: atom; deprotonation enthalpy (kJ/mol)
- CC(C[NH-])C1CCC1: N; 1651

Cc1ccc(COCOCC(N)=O)cc1:

- Cc1ccc(COCOCC([NH-])=O)cc1: N; 1493
- Cc1ccc(COCO[CH-]C(N)=O)cc1: C; 1556